Calculated positions (Å) and forces (eV/Å, ±0.009), one bond to hydrogen stretched or pressed. Atoms in the order of the SMILES, hydrogens last

| molecule | bond | relaxed length (Å) | length (Å) | force on H, away from its neighbour (eV/Å) | energy above the relaxed shape (eV) |
| --- | --- | --- | --- | --- | --- |
| OCC[C@@H]1CC[C@H](Cl)CC1 | C5–H18 | 1.094 | 0.963 | 6.216 | 0.357 |
| C=C(/C=C\c1cccs1)c1ccc(N)cc1 | C7–H22 | 1.079 | 1.295 | -4.252 | 0.562 |
| C=C[C@H](C=O)CS(C)(=O)=O | C8–H20 | 1.086 | 1.195 | -2.773 | 0.168 |
| O=CC(=O)CCC(=O)C(=O)O | C6–H16 | 1.093 | 1.311 | -3.914 | 0.524 |
| CC(C)[C@H](N)CCF | C3–H14 | 1.090 | 1.416 | -4.457 | 0.986 |
| C=C[C@H](S)C=O | C1–H7 | 1.081 | 0.995 | 3.881 | 0.154 |

OCC[C@@H]1CC[C@H](Cl)CC1

atom x y z Fx Fy Fz
O1 -2.830 1.775 0.028 -0.007 0.011 -0.043
C2 -1.762 2.089 0.911 0.018 0.029 0.000
C3 -0.395 1.831 0.300 0.007 -0.024 -0.017
C4 -0.174 0.405 -0.197 -0.095 -0.014 -0.115
C5 -0.282 -0.623 0.926 -3.863 -1.342 -4.192
C6 -0.017 -2.037 0.421 -0.080 -0.052 -0.086
C7 1.316 -2.159 -0.298 -0.031 -0.016 -0.014
Cl8 2.667 -1.989 0.889 0.004 0.016 0.016
C9 1.458 -1.115 -1.392 0.001 -0.019 0.003
C10 1.189 0.293 -0.879 0.001 0.028 0.015
H11 -2.748 2.335 -0.747 -0.006 -0.017 0.037
H12 -1.919 1.463 1.788 -0.006 -0.004 0.005
H13 -1.827 3.130 1.239 -0.003 -0.009 -0.002
H14 -0.245 2.525 -0.534 0.000 -0.004 0.014
H15 0.368 2.075 1.045 0.006 0.019 0.020
H16 -0.949 0.178 -0.937 0.007 0.016 -0.018
H17 -1.273 -0.592 1.377 -0.087 -0.020 -0.070
H18 0.355 -0.406 1.615 4.113 1.403 4.444
H19 -0.063 -2.758 1.237 0.003 0.012 -0.003
H20 -0.793 -2.312 -0.300 0.014 -0.023 0.004
H21 1.443 -3.160 -0.703 -0.003 0.014 0.002
H22 2.447 -1.186 -1.843 0.006 0.006 -0.005
H23 0.726 -1.365 -2.167 0.000 -0.002 0.001
H24 1.251 1.002 -1.707 -0.005 -0.007 0.010
H25 1.969 0.571 -0.165 0.011 0.001 -0.005

C=C(/C=C\c1cccs1)c1ccc(N)cc1

atom x y z Fx Fy Fz
C1 1.353 2.271 -2.248 -0.002 -0.013 0.019
C2 0.395 1.605 -1.577 0.007 0.018 -0.034
C3 -0.941 1.500 -2.186 0.018 -0.012 0.024
C4 -1.891 0.560 -2.010 0.027 -0.004 0.010
C5 -1.784 -0.675 -1.242 -0.015 -0.051 0.032
C6 -0.731 -1.547 -1.133 0.164 -0.067 -0.047
C7 -1.003 -2.645 -0.278 2.483 -2.812 0.777
C8 -2.264 -2.598 0.248 0.087 -0.226 0.108
S9 -3.121 -1.225 -0.300 0.028 0.015 -0.019
C10 0.663 1.053 -0.230 -0.038 -0.006 0.013
C11 1.873 0.424 0.064 0.009 -0.003 0.028
C12 2.127 -0.098 1.324 0.012 -0.014 0.006
C13 1.170 -0.006 2.335 0.000 0.007 -0.005
N14 1.434 -0.486 3.619 0.012 -0.011 0.008
C15 -0.040 0.633 2.052 0.010 -0.006 0.000
C16 -0.287 1.147 0.791 0.000 0.018 -0.024
H17 1.163 2.680 -3.230 -0.006 0.000 -0.004
H18 2.335 2.418 -1.822 -0.006 0.003 -0.003
H19 -1.183 2.298 -2.877 -0.005 0.013 -0.010
H20 -2.836 0.720 -2.515 -0.013 0.000 -0.008
H21 0.200 -1.400 -1.656 0.009 0.005 -0.005
H22 -0.159 -3.594 -0.025 -2.775 3.112 -0.833
H23 -2.731 -3.299 0.920 0.004 0.021 -0.020
H24 2.616 0.313 -0.714 0.008 0.002 -0.013
H25 3.069 -0.593 1.525 -0.011 0.008 -0.003
H26 2.128 -1.215 3.652 -0.010 0.005 -0.004
H27 0.612 -0.743 4.139 0.001 0.001 0.001
H28 -0.791 0.722 2.827 0.000 -0.001 0.004
H29 -1.236 1.624 0.590 0.004 -0.002 0.000

C=C[C@H](C=O)CS(C)(=O)=O

atom x y z Fx Fy Fz
C1 0.866 2.127 2.412 0.009 -0.013 -0.024
C2 1.083 1.453 1.284 -0.002 0.004 0.005
C3 0.228 0.305 0.816 -0.006 -0.003 0.018
C4 1.076 -0.947 0.899 -0.012 0.027 0.005
O5 1.576 -1.484 -0.060 0.033 -0.005 0.023
C6 -0.299 0.549 -0.591 0.006 0.004 0.009
S7 -1.524 -0.667 -1.097 0.063 -0.022 0.048
C8 -0.705 -1.685 -2.281 2.051 -1.033 1.065
O9 -1.837 -1.475 0.049 -0.015 0.007 -0.001
O10 -2.568 0.043 -1.778 0.020 -0.022 -0.012
H11 0.029 1.888 3.054 -0.004 0.001 0.012
H12 1.515 2.936 2.714 -0.006 0.000 -0.002
H13 1.928 1.708 0.653 0.003 0.001 -0.002
H14 -0.606 0.180 1.509 0.004 -0.004 -0.007
H15 1.257 -1.321 1.919 0.000 -0.006 -0.003
H16 0.505 0.540 -1.327 0.005 -0.003 -0.009
H17 -0.820 1.502 -0.648 -0.007 0.001 0.001
H18 -0.442 -1.079 -3.143 0.065 -0.013 0.019
H19 -1.432 -2.443 -2.560 0.035 -0.057 0.027
H20 0.261 -2.174 -1.776 -2.242 1.137 -1.171

O=CC(=O)CCC(=O)C(=O)O

atom x y z Fx Fy Fz
O1 0.913 3.228 1.634 -0.021 -0.003 -0.005
C2 -0.180 2.755 1.452 0.043 0.003 0.015
C3 -0.384 1.295 1.071 -0.026 -0.023 -0.013
O4 -1.516 0.886 0.951 -0.019 -0.009 -0.003
C5 0.847 0.452 0.888 0.166 -0.106 0.007
C6 0.508 -0.927 0.366 2.676 -1.917 -0.039
C7 -0.033 -0.879 -1.028 0.205 -0.158 0.017
O8 -0.069 0.114 -1.721 0.001 0.036 0.013
C9 -0.553 -2.198 -1.619 0.007 -0.030 0.050
O10 -0.525 -3.232 -1.014 -0.021 0.009 -0.025
O11 -1.017 -2.064 -2.857 -0.011 -0.015 -0.009
H12 -1.115 3.329 1.552 -0.010 0.003 -0.002
H13 1.357 0.396 1.852 -0.008 0.003 -0.011
H14 1.526 0.985 0.222 0.003 0.006 -0.003
H15 -0.227 -1.435 0.991 0.179 -0.124 0.008
H16 1.561 -1.708 0.349 -3.164 2.305 0.009
H17 -0.914 -1.128 -3.092 0.001 0.020 -0.007

CC(C)[C@H](N)CCF

atom x y z Fx Fy Fz
C1 1.608 -1.030 0.806 0.003 -0.100 -0.100
C2 1.243 0.087 -0.165 -0.109 0.336 -0.225
C3 1.398 -0.386 -1.607 -0.965 2.570 -2.179
C4 -0.154 0.681 0.093 -0.017 0.017 0.018
N5 -0.272 1.422 1.349 0.032 0.000 0.029
C6 -1.269 -0.360 0.055 0.038 -0.012 0.000
C7 -2.633 0.270 -0.073 -0.025 0.001 -0.017
F8 -2.742 0.885 -1.320 -0.002 -0.002 0.002
H9 0.974 -1.904 0.653 0.003 0.000 0.012
H10 2.640 -1.343 0.657 0.014 -0.006 0.006
H11 1.510 -0.718 1.847 -0.008 0.024 -0.011
H12 1.947 0.913 -0.010 -0.014 -0.029 -0.004
H13 0.793 -1.272 -1.802 -0.126 0.193 -0.201
H14 1.005 0.620 -2.523 1.235 -3.189 2.858
H15 2.435 -0.648 -1.815 -0.043 0.218 -0.197
H16 -0.348 1.398 -0.708 0.025 -0.020 0.003
H17 0.354 2.218 1.349 -0.017 -0.016 -0.004
H18 0.001 0.838 2.130 -0.014 0.009 -0.005
H19 -1.126 -1.052 -0.776 -0.007 0.001 -0.002
H20 -1.251 -0.951 0.975 -0.006 0.003 0.004
H21 -3.426 -0.474 -0.013 0.007 0.000 0.008
H22 -2.780 1.038 0.683 -0.002 0.004 0.006

C=C[C@H](S)C=O

atom x y z Fx Fy Fz
C1 -0.038 1.163 1.730 3.600 -0.943 0.046
C2 0.482 0.329 0.832 0.098 0.005 0.036
C3 -0.315 -0.286 -0.273 0.002 0.015 0.010
S4 -0.275 -2.101 -0.048 0.003 0.004 0.011
C5 0.310 -0.015 -1.621 0.016 -0.019 0.037
O6 -0.317 0.352 -2.582 -0.012 0.014 -0.028
H7 -1.002 1.409 1.709 -3.759 0.964 -0.077
H8 0.573 1.595 2.509 0.069 -0.018 0.000
H9 1.533 0.065 0.874 0.001 -0.015 -0.020
H10 -1.342 0.070 -0.272 -0.003 -0.003 -0.004
H11 -0.920 -2.395 -1.183 -0.006 -0.006 -0.013
H12 1.396 -0.210 -1.675 -0.009 0.006 -0.001